**Spider of single atoms of Al and O, Al18O21, calculated**

Start (Å):
O 2.05 -0.02 0.06
Al 1.16 1.44 0.05
Al -0.39 1.66 -0.01
Al -1.61 0.66 0.07
Al -1.50 -0.75 -0.03
O -0.40 -1.73 0.01
Al 1.15 -1.43 0.07
Al 3.32 1.30 0.81
O 4.65 1.93 1.49
O 5.85 2.45 0.14
Al 6.92 2.95 -1.21
Al 1.45 3.34 0.86
O 1.83 4.85 1.44
O 2.47 5.91 0.15
O 2.92 6.93 -1.30
O -1.42 3.26 0.89
Al -1.93 4.70 1.37
Al -2.34 5.79 0.18
Al -2.90 6.80 -1.21
O -3.27 1.37 0.80
O -4.70 1.90 1.47
Al -5.83 2.31 0.03
O -6.87 2.78 -1.21
Al -3.33 -1.39 0.80
Al -4.66 -2.03 1.40
Al -5.71 -2.40 0.02
O -6.86 -2.88 -1.21
Al -1.27 -3.28 0.78
O -1.90 -4.82 1.44
O -2.33 -5.78 0.04
O -2.94 -6.87 -1.24
Al 1.27 -3.23 0.83
O 2.01 -4.66 1.51
O 2.41 -5.84 0.12
O 2.95 -6.80 -1.36
Al 3.36 -1.39 0.88
O 4.75 -1.90 1.36
O 5.84 -2.42 0.02
O 6.94 -2.88 -1.24

Relaxed: Al18O17 and 2 O2 (oxygen)
Energy released: 120.4 eV, ±2%

Heated to 2200 K, 1.5 ps at each temperature: Al18O15 and 3 O2

* * *

**Spring of single atoms of C, C25**

Start (Å):
C (2.33, 0.06, -0.01); C (1.75, 1.29, 0.33); C (0.58, 2.10, 0.70); C (-0.79, 2.05, 0.96); C (-1.95, 1.26, 1.16); C (-2.24, -0.40, 1.48); C (-1.60, -1.54, 1.84); C (-0.34, -2.18, 2.12); C (0.85, -1.92, 2.32); C (1.94, -0.94, 2.66); C (2.19, 0.48, 3.01); C (1.47, 1.67, 3.27); C (0.25, 2.37, 3.52); C (-1.16, 1.89, 3.76); C (-1.99, 0.83, 4.12); C (-2.04, -0.61, 4.40); C (-1.42, -1.68, 4.77); C (-0.07, -2.24, 5.04); C (1.24, -1.79, 5.37); C (2.07, -0.67, 5.64); C (2.03, 0.75, 5.83); C (1.18, 1.90, 6.27); C (-0.29, 2.19, 6.52); C (-1.40, 1.61, 6.77); C (-2.22, 0.47, 7.10)

Relaxed: C25
Energy released: 23.6 eV, ±2%

Relaxed positions (Å):
C (-2.68, 0.86, -11.51); C (-2.45, 0.72, -10.25); C (-2.21, 0.59, -8.99); C (-1.98, 0.47, -7.74); C (-1.75, 0.35, -6.49); C (-1.51, 0.24, -5.24); C (-1.27, 0.14, -4.00); C (-1.03, 0.04, -2.73); C (-0.80, -0.04, -1.49); C (-0.56, -0.11, -0.22); C (-0.33, -0.15, 1.02); C (-0.10, -0.18, 2.29); C (0.11, -0.19, 3.53); C (0.33, -0.17, 4.81); C (0.53, -0.12, 6.05); C (0.74, -0.06, 7.33); C (0.94, 0.02, 8.57); C (1.14, 0.12, 9.85); C (1.34, 0.23, 11.09); C (1.53, 0.35, 12.37); C (1.71, 0.47, 13.61); C (1.90, 0.61, 14.88); C (2.07, 0.76, 16.12); C (2.25, 0.91, 17.40); C (2.42, 1.08, 18.66)

* * *

**Stick-man of single atoms of S, S19**

Start (Å):
S (2.01, -0.01, 0.08); S (1.04, 1.73, 0.08); S (-0.97, 1.74, -0.10); S (-2.02, 0.03, 0.05); S (-1.04, -1.64, -0.02); S (0.90, -1.73, -0.06); S (-0.02, -3.91, 0.05); S (-0.08, -5.88, 0.14); S (-0.01, -7.87, -0.10); S (-4.60, -2.26, 0.09); S (-2.90, -2.91, -0.02); S (3.25, -1.45, 0.04); S (4.56, -0.41, 0.03); S (-3.26, -13.08, 0.15); S (-2.28, -11.55, 0.01); S (-1.45, -10.17, 0.07); S (1.41, -10.14, 0.06); S (2.29, -11.49, 0.02); S (3.25, -13.04, -0.01)

Relaxed: S17 and S2
Energy released: 23.7 eV, ±2%

Heated to 2200 K, 1.5 ps at each temperature: S4, S3 and 6 S2

* * *

**Wheel of single atoms of Be and O, Be17O10**

Start (Å):
Be (4.72, 0.09, 0.03); O (4.19, 1.61, 0.01); Be (3.42, 2.86, 0.01); O (2.31, 3.99, -0.00); Be (0.77, 4.46, 0.07); Be (-0.81, 4.46, 0.01); Be (-2.22, 4.02, 0.03); Be (-3.40, 2.90, -0.01); Be (-4.19, 1.56, 0.09); Be (-4.76, -0.03, 0.07); Be (-4.25, -1.49, -0.08); O (-3.39, -2.94, 0.08); O (-2.15, -3.94, 0.07); O (-0.87, -4.38, 0.06); Be (0.71, -4.38, 0.07); Be (2.28, -4.02, 0.15); O (3.46, -2.88, 0.09); O (4.27, -1.53, 0.13); O (-3.01, -0.13, 0.09); Be (-1.57, -0.03, -0.01); O (0.03, -0.04, -0.03); Be (1.57, 0.03, 0.02); Be (3.08, -0.06, -0.01); Be (0.04, -3.05, -0.09); Be (0.08, -1.57, 0.13); O (0.02, 1.57, -0.01); Be (-0.09, 3.11, 0.04)

Relaxed: Be14O8, Be2O and BeO
Energy released: 4849 kJ/mol, ±2%

Relaxed positions (Å):
Be 3.72 2.01 -0.01
O 4.40 3.26 -0.04
Be 4.06 4.64 -0.11
O 3.47 5.94 -0.20
Be 2.08 6.16 -0.28
Be 0.10 5.55 -0.36
Be -2.00 4.87 -0.32
Be -2.54 2.69 -0.20
Be -3.79 1.04 -0.07
Be -5.21 -1.36 0.07
Be -4.27 -3.12 0.16
O -2.96 -2.87 -0.64
O -2.95 -2.79 0.91
O 1.63 -4.39 0.39
Be 2.29 -5.62 0.50
Be 3.24 -7.43 0.66
O 3.92 -8.72 0.75
O 2.89 0.85 0.01
O -4.11 -0.39 0.01
Be -2.72 -1.39 0.05
O -1.38 -0.66 0.01
Be -0.58 0.62 -0.09
Be 1.60 0.30 0.00
Be 0.95 -3.16 0.27
Be 0.00 -1.33 0.09
O -1.04 2.06 -0.22
Be -0.57 3.44 -0.33

Heated to 2200 K, 1.5 ps at each temperature: Be9O6, Be3O2, Be3O and Be2O

* * *

**Wheel of single atoms of C, H and S, C18H4S5**

Start (Å):
C (4.24, -0.01, 0.04); C (3.83, 1.41, -0.01); C (3.12, 2.76, -0.02); C (2.08, 3.70, 0.03); C (0.84, 4.19, -0.02); C (-0.69, 4.19, -0.06); C (-2.11, 3.77, 0.07); C (-3.16, 2.69, -0.10); C (-3.87, 1.50, 0.04); C (-4.30, 0.01, 0.05); C (-3.97, -1.39, 0.10); C (-3.13, -2.63, -0.01); C (-2.06, -3.79, 0.06); C (-0.59, -4.13, 0.13); C (0.74, -3.98, 0.14); C (2.09, -3.68, -0.10); C (3.23, -2.65, -0.04); C (3.98, -1.43, -0.05); S (-2.71, 0.01, 0.01); S (-1.33, 0.09, 0.01); S (-0.01, -0.06, -0.08); S (1.44, 0.03, 0.04); S (2.83, 0.05, -0.02); H (0.03, -2.90, 0.07); H (0.15, -1.46, 0.03); H (-0.03, 1.35, -0.00); H (0.05, 2.87, -0.06)

Relaxed: C18H2S5 and H2
Energy released: 8205 kJ/mol, ±2%

Relaxed positions (Å):
C (5.33, 0.16, -0.47); C (4.31, 2.64, -0.28); C (3.11, 2.92, -0.26); C (1.80, 3.17, -0.23); C (0.57, 3.25, -0.13); C (-0.74, 3.09, -0.04); C (-1.90, 2.68, 0.17); C (-3.01, 2.01, 0.29); C (-3.81, 1.07, 0.61); C (-4.56, 0.01, 0.72); C (-3.88, -2.44, 0.40); C (-2.66, -2.63, -0.05); C (-1.51, -2.82, -0.55); C (-0.32, -3.04, -1.12); C (0.83, -2.29, -0.82); C (1.86, -1.64, -0.64); C (2.99, -0.93, -0.52); C (4.08, -0.34, -0.47); S (-4.07, -1.31, 1.68); S (-2.27, -0.84, 2.86); S (-0.71, -0.32, 1.47); S (0.60, 0.73, 2.45); S (5.75, 1.75, -0.35); H (-0.21, -3.81, -1.87); H (-0.22, -1.57, 1.46); H (-0.64, 0.68, -2.21); H (-0.07, 0.36, -1.84)

* * *

**Wheel of single atoms of C, H and S, C6H10S10**

Start (Å):
S (3.85, 0.07, 0.05); S (3.62, 1.30, -0.03); C (2.96, 2.35, -0.03); C (0.68, 3.88, 0.02); H (-0.53, 3.81, -0.04); H (-2.00, 3.47, -0.06); C (-2.99, 2.44, 0.01); H (-3.62, 1.30, -0.06); S (-4.09, -0.04, 0.03); S (-3.71, -1.36, -0.09); S (-3.13, -2.53, -0.06); S (-1.97, -3.54, -0.07); H (-0.65, -3.80, -0.01); S (0.72, -3.89, -0.09); H (1.95, -3.38, 0.03); H (3.02, -2.57, 0.09); H (3.76, -1.30, -0.03); S (-2.73, -0.11, -0.03); S (-1.33, -0.05, -0.09); H (0.04, 0.00, -0.09); C (1.31, -0.03, -0.10); C (2.66, -0.01, -0.09); H (-0.08, -2.65, -0.03); H (0.01, -1.40, 0.12); S (-0.01, 1.29, -0.19); C (0.02, 2.56, 0.07)

Relaxed: CH2S2, 2 C2HS, H2S (hydrogen sulfide), CS, 2 S2 and 2 H2
Energy released: 146.7 eV, ±2%

Relaxed positions (Å):
S (4.68, -1.06, -0.65); S (4.58, 2.63, -0.77); C (3.49, 3.70, -0.94); C (-0.70, 5.61, -0.60); H (-1.09, 6.60, -0.57); H (-2.97, 2.60, -1.06); C (-3.07, 2.59, 0.01); H (-3.49, 3.43, 0.55); S (-6.34, 0.32, 0.38); S (-5.36, -1.28, 0.12); S (-2.64, -3.47, 0.41); S (-3.08, -5.31, 0.40); H (-0.07, -4.77, 0.63); S (1.02, -5.53, 0.47); H (1.79, -4.47, 0.18); H (4.16, -4.96, -0.92); H (4.23, -4.23, -0.80); S (-2.55, 1.35, 0.91); S (-1.80, -0.07, -0.17); H (0.92, -0.08, -0.17); C (1.95, -0.31, -0.31); C (3.13, -0.64, -0.46); H (0.70, -2.34, 2.07); H (0.10, -1.97, 1.85); S (0.39, 2.98, -0.70); C (-0.23, 4.48, -0.64)

Heated to 2200 K, 1.5 ps at each temperature: CH2S2, 2 C2HS, S4, H2S (hydrogen sulfide), CS and 2 H2